Geometry and vibrations (computed, gas phase, Å, at the energy minimum)

**Nc1ncc(OC(=O)[C@@H]2CCCSCC2)cc1NO, C12H17N3O3S**

Frequencies (harmonic, cm-1): 6, 24, 36, 43, 80, 95, 142, 153, 170, 188, 209, 226, 260, 276, 303, 320, 327, 334, 380, 393, 410, 420, 460, 469, 496, 531, 561, 587, 602, 672, 694, 705, 728, 732, 748, 774, 793, 828, 846, 870, 890, 896, 917, 922, 949, 985, 992, 1019, 1045, 1059, 1069, 1093, 1099, 1126, 1156, 1171, 1180, 1202, 1236, 1238, 1259, 1295, 1298, 1308, 1314, 1321, 1343, 1366, 1370, 1382, 1390, 1392, 1421, 1461, 1467, 1472, 1479, 1484, 1492, 1506, 1515, 1629, 1646, 1672, 1815, 3024, 3024, 3036, 3043, 3048, 3061, 3077, 3081, 3101, 3105, 3108, 3195, 3234, 3470, 3534, 3645, 3827
Zero-point energy: 184.2 kcal/mol
Entropy at 298.15 K (vibrations below 60 cm^-1 counted as 60): 576.4 J/(mol K)
Rotational constants (GHz): 0.875, 0.134, 0.123

36
Nc1ncc(OC(=O)[C@@H]2CCCSCC2)cc1NO C12H17N3O3S
H -0.6170 -4.2760 1.1364
C 0.0287 -3.8012 0.3976
C 0.4606 1.7466 0.6345
H 1.9859 -2.5496 -3.1408
C 1.3869 -4.2141 -1.9538
H -0.4898 5.7944 2.6030
H -0.3598 -1.8524 1.1354
O -0.8628 0.4689 -1.2775
C 1.0481 -3.0481 -2.8795
H -2.4111 4.5922 2.0339
H 0.6550 6.2267 1.4583
H 0.0573 -1.1550 -2.9700
H 0.6331 -3.4383 -3.8098
C 0.3628 -1.5786 -0.8808
O -2.9482 2.8214 2.6711
H 1.0447 -3.8154 0.7974
H 2.2054 2.5174 -0.3308
H -0.9443 -2.4379 -2.3496
C 1.3286 2.7445 0.2594
H -1.3806 1.2802 1.6668
C 0.0770 4.3228 1.3380
N -0.1510 5.6565 1.6621
H 1.8135 -5.0365 -2.5263
H 2.1338 -3.9249 -1.2127
O 0.7567 0.4286 0.2966
H -3.0174 2.7321 3.6243
S -0.0089 -4.9042 -1.0342
C -0.8735 3.3591 1.7372
C -0.4338 -2.3693 0.1743
N 1.1428 4.0246 0.6178
C -0.0047 -0.1278 -0.6914
C 0.0642 -2.0268 -2.3162
C -0.6715 2.0434 1.3882
H -1.4844 -2.3624 -0.1221
H 1.4291 -1.6665 -0.6573
N -1.9552 3.8256 2.5203

**CN(C)c1cc(Cc2ccccc2)nc(C#N)n1, C14H14N4**

Frequencies (harmonic, cm-1): 18, 30, 49, 54, 71, 108, 122, 127, 148, 164, 206, 240, 250, 321, 328, 379, 390, 411, 443, 481, 527, 544, 580, 588, 602, 629, 668, 705, 713, 774, 792, 843, 851, 862, 884, 934, 941, 972, 989, 990, 1007, 1019, 1050, 1053, 1093, 1100, 1133, 1166, 1172, 1196, 1199, 1202, 1231, 1249, 1285, 1310, 1332, 1336, 1362, 1395, 1446, 1449, 1469, 1475, 1488, 1497, 1502, 1515, 1520, 1535, 1567, 1577, 1633, 1643, 1656, 2295, 3018, 3026, 3050, 3090, 3093, 3106, 3148, 3172, 3172, 3183, 3188, 3197, 3208, 3238
Zero-point energy: 161.2 kcal/mol
Entropy at 298.15 K (vibrations below 60 cm^-1 counted as 60): 550.8 J/(mol K)
Rotational constants (GHz): 0.673, 0.256, 0.199

32
CN(C)c1cc(Cc2ccccc2)nc(C#N)n1 C14H14N4
C -1.3967 0.9583 -3.8789
C -0.2048 -1.4625 2.8710
H -2.6428 2.4618 -2.9869
C -1.8288 -0.4939 -1.5235
C -0.3675 -2.1818 4.1235
C 2.4052 1.4366 0.2786
C 0.1095 -0.1675 0.5982
C -1.0398 -1.0181 -2.5471
H -0.2132 -0.7210 -4.5034
N 0.8762 -0.6931 2.8018
H -3.0163 1.1820 -0.9094
H 2.6440 0.7060 -0.4985
N -0.4942 -2.7532 5.1208
C 3.1433 0.8136 2.5646
H -0.5942 -1.9972 -2.4255
C -0.9654 -1.0027 0.8046
N -1.1458 -1.6708 1.9635
C 1.0399 -0.0178 1.6519
N 2.1086 0.8023 1.5463
H -2.0381 -2.3277 -0.4308
C -0.8234 -0.2988 -3.7175
H 2.7199 0.4993 3.5105
H -1.2347 1.5160 -4.7903
C -2.0222 -1.2528 -0.2423
C -2.3990 0.7666 -1.6958
H 1.5667 2.0437 -0.0606
H 3.2627 2.0883 0.4148
H -2.9858 -1.0096 0.2078
C -2.1870 1.4893 -2.8654
H 0.2262 0.3418 -0.3439
H 3.9623 0.1386 2.3049
H 3.5348 1.8245 2.6571